Tautomeric equilibria, computed (gas phase, 298.15 K, ±0.013 to 0.03 eV)

tautomer A: tautomer B; ΔH (A to B) (eV); ΔG (A to B) (eV)
OC=COCS: O=CCOCS; -0.264; -0.258
CN(C)c1ccc2ccc(=N)[nH]c2c1: CN(C)c1ccc2ccc(N)nc2c1; -0.372; -0.369
Clc1nc2cc(-c3ccccc3)ccc2[nH]1: Clc1nc2ccc(-c3ccccc3)cc2[nH]1; -0.005; -0.005
[O-][N+](O)=C=CCS: O=[N+]([O-])C=CCS; -1.652; -1.618